Relaxed molecules, calculated positions (Å). Atoms in no particular order

atom x y z
C1 0.764 0.661 1.767
H2 -1.843 1.113 1.244
C3 0.374 1.791 -1.848
O4 0.166 -0.549 2.205
N5 -0.831 -2.121 -0.570
C6 0.158 1.134 0.472
H7 0.982 1.978 -2.720
Si8 0.720 -2.021 1.714
C9 -1.810 1.721 -0.809
H10 2.017 1.236 -0.592
C11 -1.223 1.313 0.381
H12 -2.878 1.858 -0.885
C13 0.944 1.377 -0.648
H14 1.846 0.544 1.648
C15 -1.001 1.958 -1.916
C16 0.558 -2.282 -0.129
H17 0.596 1.398 2.552
Cl18 -1.726 2.466 -3.403
H19 0.865 -3.316 -0.311
H20 2.161 -2.128 2.050
H21 -0.917 -2.320 -1.558
H22 -1.129 -1.162 -0.442
H23 1.281 -1.650 -0.666
H24 -0.073 -3.002 2.466

SMILES: NC[SiH2]OCc1ccc(Cl)cc1


atom x y z
H1 -2.006 -0.044 -3.372
H2 1.222 -1.707 2.883
H3 0.745 2.090 0.261
H4 0.392 -0.655 -3.354
H5 1.804 0.624 2.756
C6 -1.456 -0.008 -0.027
H7 1.603 -0.846 -1.206
C8 0.690 -1.631 1.944
H9 -1.969 0.173 0.907
C10 -0.106 -0.357 -0.010
C11 0.554 -0.583 -1.217
C12 -1.476 -0.131 -2.434
C13 1.277 0.726 1.816
C14 -2.139 0.102 -1.234
C15 0.626 -0.467 1.281
H16 -3.186 0.368 -1.237
H17 0.212 -2.519 1.559
Br18 2.097 3.429 1.907
C19 -0.129 -0.474 -2.424
C20 1.247 1.910 1.199

SMILES: C=C(/C=C/Br)c1ccccc1